# Reaction energies, calculated (gas phase, 298.15 K, machine-learned potential, ±0.6 kcal/mol)

| reaction | heat of reaction (kcal/mol) | Gibbs energy of reaction (kcal/mol) |
| --- | --- | --- |
| C#CC(C=O)CC(=O)O + C (methane) ⇌ C#CC(C=O)CC + O=CO (formic acid) | 9.7 | 7.5 |